Calculated conformers (isolated molecules, atoms numbered as in the SMILES, hydrogens last, ±0.004 eV)

**c1ncc2c(n1)C[C@@H](C[C@@H]1CCC[C@H]3CNC[C@H]31)N2**

conformer,shape,energy above the lowest (eV)
1,C7-C8-C9-C10 -74°; C8-C9-C10-C11 -86°; C9 on C10 equatorial; C15 on C14 axial; C17 on C18 equatorial,0.000
2,C7-C8-C9-C10 67°; C8-C9-C10-C11 -98°; C9 on C10 equatorial; C15 on C14 axial; C17 on C18 equatorial,0.013
3,C7-C8-C9-C10 173°; C8-C9-C10-C11 180°,0.117
4,C7-C8-C9-C10 -161°; C8-C9-C10-C11 -65°; C9 on C10 equatorial; C15 on C14 axial; C17 on C18 equatorial,0.149
5,C7-C8-C9-C10 -69°; C8-C9-C10-C11 77°; C9 on C10 equatorial; C15 on C14 axial; C17 on C18 equatorial,0.178

**N#CC[C@@H]1CC[C@@H]1CN**

conformer,shape,energy above the lowest (eV)
1,C2-C3-C4-C5 173°; C6-C7-C8-N9 -47°; C7-C8-N9-H20 -175°,0.000
2,C2-C3-C4-C5 -65°; C6-C7-C8-N9 -174°; C7-C8-N9-H20 -65°,0.002
3,C2-C3-C4-C5 176°; C6-C7-C8-N9 176°; C7-C8-N9-H20 69°,0.029
4,C2-C3-C4-C5 -69°; C6-C7-C8-N9 -47°; C7-C8-N9-H20 -176°,0.034
5,C2-C3-C4-C5 173°; C6-C7-C8-N9 74°; C7-C8-N9-H20 62°,0.036

**CC(=O)Oc1ccnc(C(C)C)n1**

conformer,shape,energy above the lowest (eV)
1,C1-C2-O4-C5 -179°; C2-O4-C5-C6 45°; N8-C9-C10-C11 113°,0.000
2,C1-C2-O4-C5 -178°; C2-O4-C5-C6 50°; N8-C9-C10-C11 -122°,0.000
3,C1-C2-O4-C5 170°; C2-O4-C5-C6 111°; N8-C9-C10-C11 124°,0.002
4,C1-C2-O4-C5 177°; C2-O4-C5-C6 -47°; N8-C9-C10-C11 -60°,0.007
5,C1-C2-O4-C5 -179°; C2-O4-C5-C6 76°; N8-C9-C10-C11 -57°,0.020